# Bond dissociation enthalpy by substituent (calculated, isolated molecules, 298.15 K, ±2 kJ/mol)

substituent: molecule, product, bond dissociation enthalpy (kJ/mol)
amino: NCC(N)CN, N[CH]C(N)CN + [H], 383
hydroxy: NCC(N)CO, NCC(N)[CH]O + [H], 392
methoxy: COCC(N)CN, CO[CH]C(N)CN + [H], 401
carboxy: NCC(N)CC(=O)O, NCC(N)[CH]C(=O)O + [H], 402
tert-butyl: CC(C)(C)CC(N)CN, CC(C)(C)[CH]C(N)CN + [H], 413
nitro: NCC(N)C[N+](=O)[O-], NCC(N)[CH][N+](=O)[O-] + [H], 414
acetoxy: CC(=O)OCC(N)CN, CC(=O)O[CH]C(N)CN + [H], 416
isopropyl: CC(C)CC(N)CN, CC(C)[CH]C(N)CN + [H], 416
bromo: NCC(N)CBr, NCC(N)[CH]Br + [H], 417
aminomethyl: NCCC(N)CN, NC[CH]C(N)CN + [H], 418
benzyl: NCC(N)CCc1ccccc1, NCC(N)[CH]Cc1ccccc1 + [H], 418
trifluoromethyl: NCC(N)CC(F)(F)F, NCC(N)[CH]C(F)(F)F + [H], 431